Computed proton affinities (gas phase, 298.15 K, from a machine-learned potential, ±1.9 kJ/mol):

**N#CCC(N)C1CO1**

ion formed: atom, proton affinity (kJ/mol)
N#CCC([NH3+])C1CO1: N, 883.3
[NH+]#CCC(N)C1CO1: N, 808.5

**N#CCC(N)CC=O**

N#CCC([NH3+])CC=O: N, 900.1
[NH+]#CCC(N)CC=O: N, 793.4

**N#CCC(N)CCF**

N#CCC([NH3+])CCF: N, 898.7
[NH+]#CCC(N)CCF: N, 807.5